## Tautomeric equilibria, calculated (isolated molecules, 298.15 K, ±1 kcal/mol)

tautomer A,tautomer B,ΔH (A to B) (kcal/mol),ΔG (A to B) (kcal/mol),B at equilibrium (%)
FC(F)(F)Oc1cc(CCCc2ccc3ccccc3c2)[nH]n1,FC(F)(F)Oc1cc(CCCc2ccc3ccccc3c2)n[nH]1,3.0,3.1,<1